Computed bond dissociation enthalpy by substituent (isolated molecules, 298.15 K, ±0.02 eV)

substituent: molecule, product, bond dissociation enthalpy (eV)
methoxy: COc1ccc(C(C)=O)cc1, COc1c[c]c(C(C)=O)cc1 + [H], 4.839
hydroxymethyl: CC(=O)c1ccc(CO)cc1, CC(=O)c1[c]cc(CO)cc1 + [H], 4.843
carboxymethyl: CC(=O)c1ccc(CC(=O)O)cc1, CC(=O)c1[c]cc(CC(=O)O)cc1 + [H], 4.851
bromo: CC(=O)c1ccc(Br)cc1, CC(=O)c1[c]cc(Br)cc1 + [H], 4.854
chloro: CC(=O)c1ccc(Cl)cc1, CC(=O)c1[c]cc(Cl)cc1 + [H], 4.858
fluoro: CC(=O)c1ccc(F)cc1, CC(=O)c1[c]cc(F)cc1 + [H], 4.863
carboxy: CC(=O)c1ccc(C(=O)O)cc1, CC(=O)c1[c]cc(C(=O)O)cc1 + [H], 4.866
nitroamino: CC(=O)c1ccc(N[N+](=O)[O-])cc1, CC(=O)c1[c]cc(N[N+](=O)[O-])cc1 + [H], 4.870
nitro: CC(=O)c1ccc([N+](=O)[O-])cc1, CC(=O)c1[c]cc([N+](=O)[O-])cc1 + [H], 4.881